Reaction energies, calculated (gas phase, 298.15 K, ±3 kJ/mol):

reaction: reaction enthalpy (kJ/mol), ΔG (kJ/mol)
Cc1ccc(C(N)=O)cc1 + ClCl = Cc1ccc(C(N)=O)cc1Cl + Cl: -125.0, -120.4
Cc1ccc(C(N)=O)cc1 + ClCl = Cc1ccc(C(N)=O)c(Cl)c1 + Cl: -113.7, -111.3
Cc1ccc(C(N)=O)cc1 + ClCl = NC(=O)c1ccc(CCl)cc1 + Cl: -111.9, -108.0
Cc1ccc(C(N)=O)cc1 + O[N+](=O)[O-] = Cc1ccc(C(N)=O)cc1[N+](=O)[O-] + O: -118.0, -108.8
Cc1ccc(C(N)=O)cc1 + C = Cc1ccc(C)cc1 + NC=O: 36.2, 24.8
Cc1ccc(C(N)=O)cc1 + O[N+](=O)[O-] = Cc1ccc(C(N)=O)c([N+](=O)[O-])c1 + O: -103.0, -96.8
Cc1ccc(C(N)=O)cc1 + O = Cc1ccc(C(=O)O)cc1 + N: -1.5, -1.0
c1ccc(CCCCC2CC2)cc1 + ClCl = Clc1ccc(CCCCC2CC2)cc1 + Cl: -123.9, -122.8
c1ccc(CCCCC2CC2)cc1 + ClCl = ClC(CCCC1CC1)c1ccccc1 + Cl: -127.6, -125.0
c1ccc(CCCCC2CC2)cc1 + [H][H] = CC(C)CCCCc1ccccc1: -156.0, -122.1
c1ccc(CCCCC2CC2)cc1 + ClCl = ClC(CCCc1ccccc1)C1CC1 + Cl: -138.2, -134.1
c1ccc(CCCCC2CC2)cc1 + [H][H] = CCCCCCCc1ccccc1: -150.8, -120.9
c1ccc(CCCCC2CC2)cc1 + O[N+](=O)[O-] = O=[N+]([O-])c1cccc(CCCCC2CC2)c1 + O: -130.4, -124.5
c1ccc(CCCCC2CC2)cc1 + O[N+](=O)[O-] = O=[N+]([O-])c1ccccc1CCCCC1CC1 + O: -120.4, -115.0
c1ccc(CCCCC2CC2)cc1 + C = CCC1CC1 + CCCc1ccccc1: 11.9, -1.5
CCN1CCC([N+](=O)[O-])CC1=O + 3 [H][H] = CCN1CCC(N)CC1=O + 2 O: -435.1, -421.7
CCN1CCC([N+](=O)[O-])CC1=O + ClCl = CCN1CCC(Cl)([N+](=O)[O-])CC1=O + Cl: -107.5, -104.5
CCN1CCC([N+](=O)[O-])CC1=O + ClCl = CCN1C(=O)CC([N+](=O)[O-])CC1Cl + Cl: -131.4, -130.4
CCN1CCC([N+](=O)[O-])CC1=O + C = CC + CN1CCC([N+](=O)[O-])CC1=O: 19.3, 13.8